Computed bond lengths and angles of COc1ccc(S(=O)(=O)N[C@H]2S[C@H]2CC(=O)c2ccccc2)nn1 (gas phase, atoms numbered as in the SMILES, hydrogens last):

bond	length (Å)
C1-O2	1.433
O2-C3	1.333
C3:C4	1.409
C4:C5	1.365
C5:C6	1.404
C6-S7	1.779
S7=O8	1.422
S7=O9	1.428
S7-N10	1.629
N10-C11	1.445
C11-S12	1.799
S12-C13	1.820
C13-C14	1.499
C14-C15	1.514
C15=O16	1.215
C15-C17	1.493
C17:C18	1.395
C18:C19	1.391
C19:C20	1.390
C20:C21	1.393
C21:C22	1.387
C6:N23	1.314
N23:N24	1.340
N24:C3	1.322
C13-C11	1.483
C22:C17	1.397

angle	value (degrees)
C1-O2-C3	116.6
O2-C3-C4	116.6
O2-C3-N24	119.2
C4-C3-N24	124.2
C3-C4-C5	116.8
C4-C5-C6	116.2
C5-C6-S7	120.3
C5-C6-N23	124.6
S7-C6-N23	115.1
C6-S7-O8	107.8
C6-S7-O9	105.9
C6-S7-N10	105.7
O8-S7-O9	121.6
O8-S7-N10	107.1